**Computed enthalpies of isomers (isolated molecules, 298.15 K, machine-learned potential, ±1 kJ/mol)**

**C13H24N2**

isomer,ΔH relative to the lowest isomer listed (kJ/mol)
C1CC[C@H]2CC[C@@H]3NCN[C@H]3CC[C@@H]2C1,0
C1CC[C@@H]2CC[C@H]3NCN[C@H]3CC[C@@H]2C1,18
C1CC[C@H]2CC[C@@H]3NCN[C@@H]3CC[C@@H]2C1,17
C1CC[C@@H]2CC[C@H]3NCN[C@@H]3CC[C@@H]2C1,12

**C12H13FO2**

isomer,ΔH relative to the lowest isomer listed (kJ/mol)
O=C(/C=C/[C@H](O)CF)Cc1ccccc1,0
O=C(/C=C\[C@H](O)CF)Cc1ccccc1,0